Computed forces (±0.00018 hartree/bohr), one bond to hydrogen stretched or pressed. Atoms in the order of the SMILES, hydrogens last

| molecule | bond | relaxed length (bohr) | length (bohr) | force on H, away from its neighbour (hartree/bohr) | energy above the relaxed shape (hartree) |
| --- | --- | --- | --- | --- | --- |
| CC/C(=C\F)C1CC1 | C6–H15 | 2.046 | 1.882 | 0.0742 | 0.0055 |
| O=C(Cl)Cc1ccccc1 | C8–H15 | 2.041 | 2.245 | -0.0543 | 0.0061 |
| O=C[C@@H](/C=C/CCO)c1ccco1 | C10–H23 | 2.032 | 2.440 | -0.0850 | 0.0211 |
| C=C[C@@H](CCl)OC(=O)C[N+](=O)[O-] | C2–H15 | 2.048 | 2.663 | -0.0912 | 0.0379 |